Heats of reaction, calculated (isolated molecules, 298.15 K, machine-learned potential, ±0.7 kcal/mol)

reaction,type,heat of reaction (kcal/mol)
COOC1CC(O)CO1 + ClCl ⇌ COOC1(Cl)CC(O)CO1 + Cl,chlorination of a saturated carbon,-30.3
COOC1CC(OC(C)=O)CO1 + ClCl ⇌ COOC1(Cl)CC(OC(C)=O)CO1 + Cl,chlorination of a saturated carbon,-29.8
COOC1CCCO1 + ClCl ⇌ ClCOOC1CCCO1 + Cl,chlorination of a saturated carbon,-30.6
COP(=O)(OC)C1CC(C(C)C)CO1 + ClCl ⇌ COP(=O)(OC)C1CC(C(C)(C)Cl)CO1 + Cl,chlorination of a saturated carbon,-33.3